Conformers, computed (gas phase, atoms numbered as in the SMILES, hydrogens last, ±0.004 eV):

C[S@](=O)/C=N/CCN:

conformer: shape | energy above the lowest (eV)
1: C1-S2-C4-N5 -49°; C4-N5-C6-C7 117°; N5-C6-C7-N8 -64°; C6-C7-N8-H17 -171° | 0.000
2: C1-S2-C4-N5 -57°; C4-N5-C6-C7 117°; N5-C6-C7-N8 -64°; C6-C7-N8-H17 73° | 0.000
3: C1-S2-C4-N5 -83°; C4-N5-C6-C7 -102°; N5-C6-C7-N8 68°; C6-C7-N8-H17 -167° | 0.025
4: C1-S2-C4-N5 -42°; C4-N5-C6-C7 -125°; N5-C6-C7-N8 -61°; C6-C7-N8-H17 -66° | 0.035
5: C1-S2-C4-N5 -50°; C4-N5-C6-C7 -123°; N5-C6-C7-N8 -178°; C6-C7-N8-H17 170° | 0.060

C[S@](=O)/C=N\CCN:

1: C1-S2-C4-N5 121°; C4-N5-C6-C7 -94°; N5-C6-C7-N8 66°; C6-C7-N8-H17 57°; hydrogen bond N8-H···O3 2.23 Å | 0.000
2: C1-S2-C4-N5 -125°; C4-N5-C6-C7 93°; N5-C6-C7-N8 -72°; C6-C7-N8-H17 -75° | 0.028
3: C1-S2-C4-N5 -84°; C4-N5-C6-C7 -138°; N5-C6-C7-N8 65°; C6-C7-N8-H17 175° | 0.062
4: C1-S2-C4-N5 167°; C4-N5-C6-C7 -111°; N5-C6-C7-N8 60°; C6-C7-N8-H17 45°; hydrogen bond N8-H···O3 2.23 Å | 0.068
5: C1-S2-C4-N5 -92°; C4-N5-C6-C7 173°; N5-C6-C7-N8 -63°; C6-C7-N8-H17 64° | 0.079

O=C=NCC1CCC1:

1: C2-N3-C4-C5 -179°; N3-C4-C5-C6 -53° | 0.000
2: C2-N3-C4-C5 -179°; N3-C4-C5-C6 68° | 0.018
3: C2-N3-C4-C5 -179°; N3-C4-C5-C6 -70° | 0.034
4: C2-N3-C4-C5 180°; N3-C4-C5-C6 51° | 0.043

O=C(Oc1ccsc1)[C@H]1CCCc2nc3cccnc3nc2CC1:

1: O1-C2-O3-C4 3°; C2-O3-C4-C5 -177°; O1-C2-C9-C10 -96° | 0.000
2: O1-C2-O3-C4 -3°; C2-O3-C4-C5 -180°; O1-C2-C9-C10 -21° | 0.006
3: O1-C2-O3-C4 2°; C2-O3-C4-C5 -49°; O1-C2-C9-C10 -97° | 0.040
4: O1-C2-O3-C4 -2°; C2-O3-C4-C5 47°; O1-C2-C9-C10 -26° | 0.044
5: O1-C2-O3-C4 2°; C2-O3-C4-C5 -175°; O1-C2-C9-C10 -108° | 0.070

C#CCC/C(=N/CP(C)C)OC:

1: C2-C3-C4-C5 -67°; C3-C4-C5-N6 -79°; C5-N6-C7-P8 -102°; N6-C7-P8-C9 -49°; C4-C5-O11-C12 12° | 0.000
2: C2-C3-C4-C5 176°; C3-C4-C5-N6 100°; C5-N6-C7-P8 -98°; N6-C7-P8-C9 -50°; C4-C5-O11-C12 -27° | 0.005
3: C2-C3-C4-C5 180°; C3-C4-C5-N6 1°; C5-N6-C7-P8 180°; N6-C7-P8-C9 170°; C4-C5-O11-C12 1° | 0.040

C[S@](=O)C[C@H](F)C(N)=O:

1: C1-S2-C4-C5 77°; S2-C4-C5-F6 -79°; C4-C5-C7-N8 130°; C5-C7-N8-H16 178° | 0.000
2: C1-S2-C4-C5 162°; S2-C4-C5-F6 47°; C4-C5-C7-N8 128°; C5-C7-N8-H16 -170° | 0.041
3: C1-S2-C4-C5 71°; S2-C4-C5-F6 -134°; C4-C5-C7-N8 -71°; C5-C7-N8-H16 3°; hydrogen bond N8-H···O3 1.97 Å | 0.079
4: C1-S2-C4-C5 169°; S2-C4-C5-F6 -153°; C4-C5-C7-N8 134°; C5-C7-N8-H16 -4° | 0.082
5: C1-S2-C4-C5 -80°; S2-C4-C5-F6 -70°; C4-C5-C7-N8 117°; C5-C7-N8-H16 2° | 0.095